Enthalpies of isomers of C15H27N, computed (isolated molecules, 298.15 K, machine-learned potential, ±3 kJ/mol)

isomer,relative enthalpy (kJ/mol)
CN(C)[C@@H]1CC[C@]23CCCC[C@@H]2CCC[C@H]13,0
C1CCC[C@@H]2[C@@H](CC1)CC[C@@H]1CCNC[C@H]12,5